**Calculated bond dissociation enthalpies (gas phase, 298.15 K, some bonds left out, ±0.02 eV)**

ClC1CCCCCN1

| bond | radicals formed | bond dissociation enthalpy (eV) |
| --- | --- | --- |
| C-Cl | [Cl] + [CH]1CCCCCN1 | 3.561 |
| C-H | ClC1CCCC[CH]N1 + [H] | 4.006 |
| C-H | Cl[C]1CCCCCN1 + [H] | 4.063 |
| C-H | ClC1[CH]CCCCN1 + [H] | 4.186 |
| C-H | ClC1CC[CH]CCN1 + [H] | 4.226 |
| C-H | ClC1C[CH]CCCN1 + [H] | 4.246 |
| N-H | ClC1CCCCC[N]1 + [H] | 4.284 |
| C-H | ClC1CCC[CH]CN1 + [H] | 4.291 |

ClC1CCCCCO1

| bond | radicals formed | bond dissociation enthalpy (eV) |
| --- | --- | --- |
| C-Cl | [Cl] + [CH]1CCCCCO1 | 3.539 |
| C-H | Cl[C]1CCCCCO1 + [H] | 4.079 |
| C-H | ClC1CCCC[CH]O1 + [H] | 4.105 |
| C-H | ClC1[CH]CCCCO1 + [H] | 4.140 |
| C-H | ClC1CC[CH]CCO1 + [H] | 4.172 |
| C-H | ClC1C[CH]CCCO1 + [H] | 4.174 |
| C-H | ClC1CCC[CH]CO1 + [H] | 4.181 |

ClC1CCCCSC1

| bond | radicals formed | bond dissociation enthalpy (eV) |
| --- | --- | --- |
| C-Cl | [Cl] + [CH]1CCCCSC1 | 3.623 |
| C-H | ClC1[CH]SCCCC1 + [H] | 3.977 |
| C-H | ClC1CCC[CH]SC1 + [H] | 4.009 |
| C-H | Cl[C]1CCCCSC1 + [H] | 4.099 |
| C-H | ClC1[CH]CCCSC1 + [H] | 4.153 |
| C-H | ClC1C[CH]CCSC1 + [H] | 4.191 |
| C-H | ClC1CC[CH]CSC1 + [H] | 4.205 |

ClC1CCCNC1

| bond | radicals formed | bond dissociation enthalpy (eV) |
| --- | --- | --- |
| C-Cl | [Cl] + [CH]1CCCNC1 | 3.784 |
| C-H | ClC1CC[CH]NC1 + [H] | 4.058 |
| N-H | ClC1CCC[N]C1 + [H] | 4.171 |
| C-H | Cl[C]1CCCNC1 + [H] | 4.232 |
| C-H | ClC1[CH]CCNC1 + [H] | 4.255 |
| C-H | ClC1C[CH]CNC1 + [H] | 4.336 |